Conformers of NC(=O)[C@H]1O[C@H]1CF (computed, isolated molecules, atoms numbered as in the SMILES, hydrogens last, machine-learned potential, ±0.004 eV):

{"conformer": "1", "shape": "H9-N1-C2-O3 -5°; N1-C2-C4-O5 4°; O5-C6-C7-F8 -83°", "delta_e_ev": 0.000}
{"conformer": "2", "shape": "H9-N1-C2-O3 165°; N1-C2-C4-O5 17°; O5-C6-C7-F8 46°", "delta_e_ev": 0.072}
{"conformer": "3", "shape": "H9-N1-C2-O3 -161°; N1-C2-C4-O5 -139°; O5-C6-C7-F8 154°", "delta_e_ev": 0.206}

14
NC(=O)[C@H]1O[C@H]1CF conformer 1, 0.000 eV
N -1.416 -0.944 0.998
C -0.716 -1.310 -0.099
O -0.330 -2.438 -0.332
C -0.425 -0.191 -1.061
O -0.827 1.123 -0.677
C 0.574 0.844 -0.774
C 1.369 0.848 0.487
F 1.717 2.152 0.800
H -1.709 -1.656 1.640
H -1.777 -0.010 1.067
H -0.602 -0.458 -2.095
H 1.054 1.323 -1.620
H 2.288 0.279 0.349
H 0.801 0.437 1.318

14
NC(=O)[C@H]1O[C@H]1CF conformer 2, 0.072 eV
N -0.333 -2.034 -0.482
C 0.394 -1.025 -1.012
O 1.487 -1.145 -1.530
C -0.299 0.311 -1.033
O -1.450 0.497 -0.198
C -0.279 1.265 0.075
C 0.412 1.055 1.386
F 0.557 -0.283 1.679
H -1.102 -1.792 0.116
H 0.145 -2.903 -0.323
H -0.393 0.714 -2.035
H -0.371 2.317 -0.181
H -0.170 1.512 2.187
H 1.402 1.510 1.351

14
NC(=O)[C@H]1O[C@H]1CF conformer 3, 0.206 eV
N 1.353 -1.028 -0.926
C 0.045 -0.823 -1.241
O -0.661 -1.649 -1.774
C -0.436 0.581 -0.948
O -1.728 0.703 -0.376
C -0.603 1.080 0.418
C -0.330 0.184 1.586
F 1.026 0.276 1.900
H 1.800 -0.442 -0.243
H 1.711 -1.957 -1.060
H -0.220 1.295 -1.735
H -0.505 2.145 0.598
H -0.893 0.486 2.466
H -0.559 -0.850 1.336